Electron affinities of radicals, calculated (isolated molecules, 298.15 K, machine-learned potential, ±0.4 kcal/mol)

radical: anion; electron affinity (kcal/mol)
CSCC(C)CC[NH]: CSCC(C)CC[NH-]; 25.0
C=C[O]: C=C[O-]; 42.1
CSC=C[S]: CSC=C[S-]; 50.2
CC#CC([NH])CN: CC#CC([NH-])CN; 28.3
CC#CC(N)C[NH]: CC#CC(N)C[NH-]; 25.2
CS[N]C(=O)NCCl: CS[N-]C(=O)NCCl; 56.8
C=COC(=O)[CH]C=O: C=COC(=O)[CH-]C=O; 67.6
FC(F)C1=N[N]CC1: FC(F)C1=N[N-]CC1; 43.0